# Enthalpies of homolysis, computed (gas phase, 298.15 K, some bonds left out, from a machine-learned potential, ±0.5 kcal/mol)

## CS(=O)(=O)c1ccncc1N

| bond | radicals formed | enthalpy of homolysis (kcal/mol) |
| --- | --- | --- |
| C-S | methyl radical ([CH3]) + Nc1cnccc1[S](=O)=O | 73.3 |
| C-S | C[S](=O)=O + Nc1[c]ccnc1 | 84.9 |
| N-H | CS(=O)(=O)c1ccncc1[NH] + hydrogen atom ([H]) | 96.4 |
| C-H | [CH2]S(=O)(=O)c1ccncc1N + hydrogen atom ([H]) | 104.6 |
| C-H | CS(=O)(=O)c1ccn[c]c1N + hydrogen atom ([H]) | 106.4 |
| C-H | CS(=O)(=O)c1c[c]ncc1N + hydrogen atom ([H]) | 109.3 |
| C-N | CS(=O)(=O)c1[c]cncc1 + amino radical ([NH2]) | 110.1 |
| C-H | CS(=O)(=O)c1[c]cncc1N + hydrogen atom ([H]) | 115.0 |

## Nc1ccc(C(O)=CC(=O)CBr)cc1

| bond | radicals formed | enthalpy of homolysis (kcal/mol) |
| --- | --- | --- |
| C-Br | [CH2]C(=O)C=C(O)c1ccc(N)cc1 + bromine atom ([Br]) | 62.3 |
| C-C | Nc1ccc(C(O)=C[C]=O)cc1 + [CH2]Br | 85.9 |
| C-H | Nc1ccc(C(O)=CC(=O)[CH]Br)cc1 + hydrogen atom ([H]) | 91.1 |
| N-H | [NH]c1ccc(C(O)=CC(=O)CBr)cc1 + hydrogen atom ([H]) | 91.4 |
| O-H | Nc1ccc(C([O])=CC(=O)CBr)cc1 + hydrogen atom ([H]) | 94.6 |
| C-N | amino radical ([NH2]) + O=C(C=C(O)c1cc[c]cc1)CBr | 106.0 |
| C-C | [CH]=C(O)c1ccc(N)cc1 + O=[C]CBr | 111.0 |
| C-H | Nc1c[c]c(C(O)=CC(=O)CBr)cc1 + hydrogen atom ([H]) | 112.1 |
| C-H | Nc1[c]cc(C(O)=CC(=O)CBr)cc1 + hydrogen atom ([H]) | 113.5 |
| C-O | Nc1ccc([C]=CC(=O)CBr)cc1 + hydroxyl radical ([OH]) | 113.7 |
| C-H | Nc1ccc(C(O)=[C]C(=O)CBr)cc1 + hydrogen atom ([H]) | 115.2 |

## CC(=O)SCCc1ccccc1

| bond | radicals formed | enthalpy of homolysis (kcal/mol) |
| --- | --- | --- |
| C-C | [CH2]SC(C)=O + benzyl radical ([CH2]c1ccccc1) | 72.7 |
| C-S | acetyl radical (C[C]=O) + [S]CCc1ccccc1 | 76.2 |
| C-S | CC(=O)[S] + [CH2]Cc1ccccc1 | 78.9 |
| C-C | methyl radical ([CH3]) + O=[C]SCCc1ccccc1 | 83.7 |
| C-H | CC(=O)SC[CH]c1ccccc1 + hydrogen atom ([H]) | 88.2 |
| C-H | CC(=O)S[CH]Cc1ccccc1 + hydrogen atom ([H]) | 96.0 |
| C-H | [CH2]C(=O)SCCc1ccccc1 + hydrogen atom ([H]) | 97.0 |
| C-C | [CH2]CSC(C)=O + phenyl radical ([c]1ccccc1) | 102.7 |
| C-H | CC(=O)SCCc1c[c]ccc1 + hydrogen atom ([H]) | 112.6 |
| C-H | CC(=O)SCCc1[c]cccc1 + hydrogen atom ([H]) | 112.6 |
| C-H | CC(=O)SCCc1cc[c]cc1 + hydrogen atom ([H]) | 112.9 |

## CCNC(=O)CCN

| bond | radicals formed | enthalpy of homolysis (kcal/mol) |
| --- | --- | --- |
| C-C | [CH2]C(=O)NCC + [CH2]N | 81.2 |
| C-C | methyl radical ([CH3]) + [CH2]NC(=O)CCN | 82.8 |
| C-N | [CH2]CC(=O)NCC + amino radical ([NH2]) | 88.1 |
| C-C | CCN[C]=O + [CH2]CN | 90.2 |
| C-H | C[CH]NC(=O)CCN + hydrogen atom ([H]) | 92.3 |
| C-H | CCNC(=O)C[CH]N + hydrogen atom ([H]) | 92.4 |
| C-H | CCNC(=O)[CH]CN + hydrogen atom ([H]) | 96.0 |
| C-N | ethyl radical ([CH2]C) + [NH]C(=O)CCN | 96.6 |
| C-N | CC[NH] + NCC[C]=O | 97.8 |
| N-H | CCNC(=O)CC[NH] + hydrogen atom ([H]) | 100.5 |
| C-H | [CH2]CNC(=O)CCN + hydrogen atom ([H]) | 102.2 |
| N-H | CC[N]C(=O)CCN + hydrogen atom ([H]) | 108.6 |

## CNC(=O)OCO

| bond | radicals formed | enthalpy of homolysis (kcal/mol) |
| --- | --- | --- |
| C-O | CNC([O])=O + [CH2]O | 93.9 |
| C-H | [CH2]NC(=O)OCO + hydrogen atom ([H]) | 94.4 |
| C-N | methyl radical ([CH3]) + [NH]C(=O)OCO | 96.3 |
| C-H | CNC(=O)O[CH]O + hydrogen atom ([H]) | 98.0 |
| C-O | CN[C]=O + [O]CO | 99.3 |
| C-O | [CH2]OC(=O)NC + hydroxyl radical ([OH]) | 101.4 |
| C-N | C[NH] + O=[C]OCO | 103.5 |
| O-H | CNC(=O)OC[O] + hydrogen atom ([H]) | 107.6 |
| N-H | C[N]C(=O)OCO + hydrogen atom ([H]) | 108.4 |

## CC(=O)OCNc1cccc(C(=O)O)c1

| bond | radicals formed | enthalpy of homolysis (kcal/mol) |
| --- | --- | --- |
| C-N | [CH2]OC(C)=O + [NH]c1cccc(C(=O)O)c1 | 79.2 |
| C-O | CC([O])=O + [CH2]Nc1cccc(C(=O)O)c1 | 85.3 |
| N-H | CC(=O)OC[N]c1cccc(C(=O)O)c1 + hydrogen atom ([H]) | 93.7 |
| C-C | methyl radical ([CH3]) + O=[C]OCNc1cccc(C(=O)O)c1 | 94.3 |
| C-H | CC(=O)O[CH]Nc1cccc(C(=O)O)c1 + hydrogen atom ([H]) | 97.7 |
| C-H | [CH2]C(=O)OCNc1cccc(C(=O)O)c1 + hydrogen atom ([H]) | 98.5 |
| C-O | acetyl radical (C[C]=O) + [O]CNc1cccc(C(=O)O)c1 | 102.1 |
| C-N | CC(=O)OC[NH] + O=C(O)c1c[c]ccc1 | 104.9 |
| C-C | CC(=O)OCNc1c[c]ccc1 + O=[C]O | 106.9 |
| O-H | CC(=O)OCNc1cccc(C([O])=O)c1 + hydrogen atom ([H]) | 109.2 |
| C-O | CC(=O)OCNc1cccc([C]=O)c1 + hydroxyl radical ([OH]) | 109.4 |
| C-H | CC(=O)OCNc1[c]ccc(C(=O)O)c1 + hydrogen atom ([H]) | 112.9 |
| C-H | CC(=O)OCNc1c[c]cc(C(=O)O)c1 + hydrogen atom ([H]) | 112.9 |
| C-H | CC(=O)OCNc1[c]c(C(=O)O)ccc1 + hydrogen atom ([H]) | 113.8 |
| C-H | CC(=O)OCNc1cc[c]c(C(=O)O)c1 + hydrogen atom ([H]) | 114.8 |

## NC(=O)c1cccc(CCF)c1

| bond | radicals formed | enthalpy of homolysis (kcal/mol) |
| --- | --- | --- |
| C-C | [CH2]c1cccc(C(N)=O)c1 + [CH2]F | 80.3 |
| C-H | NC(=O)c1cccc([CH]CF)c1 + hydrogen atom ([H]) | 89.6 |
| C-N | amino radical ([NH2]) + O=[C]c1cccc(CCF)c1 | 98.3 |
| C-H | NC(=O)c1cccc(C[CH]F)c1 + hydrogen atom ([H]) | 100.1 |
| C-C | N[C]=O + FCCc1c[c]ccc1 | 100.7 |
| C-C | NC(=O)c1c[c]ccc1 + [CH2]CF | 104.1 |
| N-H | [NH]C(=O)c1cccc(CCF)c1 + hydrogen atom ([H]) | 110.8 |
| C-H | NC(=O)c1[c]c(CCF)ccc1 + hydrogen atom ([H]) | 111.2 |
| C-H | NC(=O)c1[c]ccc(CCF)c1 + hydrogen atom ([H]) | 111.2 |
| C-H | NC(=O)c1cc[c]c(CCF)c1 + hydrogen atom ([H]) | 112.6 |
| C-H | NC(=O)c1c[c]cc(CCF)c1 + hydrogen atom ([H]) | 112.8 |
| C-F | [CH2]Cc1cccc(C(N)=O)c1 + fluorine atom ([F]) | 113.6 |

## C#Cc1cccc(C(=O)NCS(C)(=O)=O)c1

| bond | radicals formed | enthalpy of homolysis (kcal/mol) |
| --- | --- | --- |
| C-S | C#Cc1cccc(C(=O)N[CH2])c1 + C[S](=O)=O | 65.7 |
| C-S | C#Cc1cccc(C(=O)NC[S](=O)=O)c1 + methyl radical ([CH3]) | 72.1 |
| C-H | C#Cc1cccc(C(=O)N[CH]S(C)(=O)=O)c1 + hydrogen atom ([H]) | 92.9 |
| C-N | C#Cc1cccc([C]=O)c1 + CS(=O)(=O)C[NH] | 98.0 |
| C-N | C#Cc1cccc(C([NH])=O)c1 + [CH2]S(C)(=O)=O | 98.2 |
| C-C | C#Cc1c[c]ccc1 + CS(=O)(=O)CN[C]=O | 103.1 |
| C-H | C#Cc1cccc(C(=O)NCS([CH2])(=O)=O)c1 + hydrogen atom ([H]) | 104.2 |
| N-H | C#Cc1cccc(C(=O)[N]CS(C)(=O)=O)c1 + hydrogen atom ([H]) | 108.8 |
| C-H | C#Cc1cc[c]c(C(=O)NCS(C)(=O)=O)c1 + hydrogen atom ([H]) | 111.5 |
| C-H | C#Cc1[c]c(C(=O)NCS(C)(=O)=O)ccc1 + hydrogen atom ([H]) | 112.3 |
| C-H | C#Cc1c[c]cc(C(=O)NCS(C)(=O)=O)c1 + hydrogen atom ([H]) | 113.2 |
| C-H | C#Cc1[c]ccc(C(=O)NCS(C)(=O)=O)c1 + hydrogen atom ([H]) | 114.3 |
| C-H | [C]#Cc1cccc(C(=O)NCS(C)(=O)=O)c1 + hydrogen atom ([H]) | 131.7 |
| C-C | [C]#C + CS(=O)(=O)CNC(=O)c1c[c]ccc1 | 139.6 |